Distorted molecules: computed positions (Å), relaxed positions (Å), forces (eV/Å, ±0.009) and work on the way back, half of force times distance (eV); atoms in the order of the SMILES, hydrogens last

**C=C(CO/C=C\C(F)F)c1cccs1**

24
positions, relaxed positions, forces, work
C -0.280 2.387 -1.591 -0.291 2.383 -1.552 -0.128 -0.682 3.054 0.062
C -0.554 1.547 -0.509 -0.536 1.535 -0.542 -0.326 -0.181 -4.002 0.064
C 0.019 1.795 0.807 0.035 1.815 0.821 0.615 2.322 1.071 0.036
O 0.844 0.795 1.313 0.861 0.751 1.293 1.251 -1.480 -0.200 0.045
C 1.990 0.568 0.569 1.988 0.560 0.560 -0.551 -0.367 0.507 0.000
C 2.592 -0.624 0.493 2.593 -0.623 0.489 -1.661 0.287 0.751 -0.002
C 1.977 -1.856 1.129 2.040 -1.843 1.122 4.391 1.147 -0.588 0.148
F 2.033 -2.841 0.229 2.038 -2.869 0.224 -0.357 -0.839 -0.218 0.011
F 2.871 -2.227 2.167 2.828 -2.251 2.160 -1.439 0.081 -0.670 0.032
C -1.349 0.286 -0.706 -1.346 0.327 -0.676 0.963 1.423 1.543 0.054
C -1.748 -0.569 0.309 -1.743 -0.531 0.322 1.009 1.612 0.741 0.038
C -2.517 -1.600 -0.164 -2.537 -1.608 -0.152 -1.397 -1.806 0.502 0.024
C -2.738 -1.532 -1.502 -2.724 -1.559 -1.503 -0.091 -0.632 -0.234 0.008
S -1.942 -0.238 -2.190 -1.942 -0.209 -2.204 0.273 0.771 -1.100 0.019
H 0.312 3.289 -1.378 0.325 3.256 -1.399 -0.253 -0.464 -0.368 0.010
H -0.724 2.251 -2.552 -0.704 2.231 -2.539 -0.094 -0.086 -0.410 -0.003
H -0.766 1.893 1.559 -0.753 1.910 1.565 -0.005 0.146 -0.030 0.001
H 0.618 2.768 0.786 0.608 2.745 0.794 -0.858 -0.961 -0.033 0.015
H 2.379 1.441 0.089 2.380 1.438 0.060 0.229 0.423 -0.260 0.003
H 3.505 -0.696 -0.051 3.524 -0.716 -0.047 0.454 -0.283 -0.174 0.007
H 1.013 -1.696 1.466 1.029 -1.715 1.496 -1.777 -0.034 1.032 0.002
H -1.522 -0.395 1.366 -1.465 -0.398 1.356 0.011 -0.136 -0.541 0.003
H -2.944 -2.373 0.472 -2.941 -2.385 0.478 0.126 0.161 -0.232 -0.001
H -3.239 -2.210 -2.149 -3.273 -2.245 -2.125 -0.386 -0.425 -0.138 0.012

Sum of the work: 0.588 eV. Energy above the relaxed shape: 0.591 eV

**C#CCCC(=O)OC(=O)CCC#N**

22
positions, relaxed positions, forces, work
C -1.726 -0.357 -1.563 -1.777 -0.350 -1.557 -0.691 1.495 1.559 0.028
C -2.072 0.424 -0.700 -2.113 0.413 -0.685 -0.028 -0.085 -0.173 0.000
C -2.433 1.338 0.412 -2.456 1.302 0.424 -0.518 -2.695 0.357 0.057
C -1.808 0.807 1.745 -1.828 0.827 1.746 0.357 2.055 -0.944 0.017
C -0.318 0.772 1.554 -0.339 0.743 1.569 -1.047 -1.607 0.490 0.038
O 0.397 1.707 1.502 0.404 1.680 1.488 1.009 1.244 -0.217 -0.012
O 0.103 -0.534 1.479 0.078 -0.557 1.489 -0.414 0.055 0.135 0.005
C 1.284 -0.914 0.864 1.277 -0.893 0.881 -2.198 5.182 -1.440 0.050
O 1.802 -1.862 1.216 1.819 -1.895 1.230 2.525 -4.705 1.466 0.109
C 1.755 0.014 -0.245 1.756 -0.019 -0.253 0.532 -1.351 -0.216 0.023
C 2.516 -0.830 -1.274 2.513 -0.853 -1.286 0.584 -0.825 -0.189 0.010
C 1.608 -1.709 -2.049 1.594 -1.689 -2.059 -0.365 0.458 -0.075 0.008
N 0.797 -2.276 -2.657 0.823 -2.305 -2.659 0.483 0.116 0.300 0.004
H -1.463 -0.995 -2.327 -1.471 -1.030 -2.316 0.443 -0.974 -1.045 0.010
H -3.517 1.346 0.546 -3.537 1.349 0.541 0.082 0.023 -0.143 0.000
H -2.124 2.305 0.174 -2.104 2.310 0.205 0.659 1.608 -0.123 0.009
H -2.194 -0.127 2.019 -2.224 -0.143 2.029 -0.475 -1.373 0.113 0.019
H -2.047 1.521 2.522 -2.037 1.556 2.526 0.091 0.191 0.196 0.004
H 2.425 0.742 0.183 2.417 0.735 0.172 0.114 0.275 0.167 -0.002
H 0.937 0.507 -0.722 0.921 0.506 -0.711 -0.517 0.403 -0.154 0.003
H 3.051 -0.185 -1.979 3.037 -0.195 -1.978 -0.145 -0.155 0.120 0.002
H 3.261 -1.505 -0.793 3.244 -1.491 -0.795 -0.481 0.663 -0.184 0.009

Sum of the work: 0.388 eV. Energy above the relaxed shape: 0.377 eV